Isomers, computed (isolated molecules, 298.15 K)

C6H12BFO2 (±0.5 kcal/mol):

isomer	enthalpy above the lowest of these (kcal/mol)
OB(O)[C@@H]1CC[C@H](CF)C1	9.3
OB(O)[C@H]1CC[C@@H](F)CC1	2.7
OB(O)[C@@H]1CCC[C@H](F)C1	3.0
OB(O)[C@@H](F)CC1CCC1	28.2
OB(O)[C@@H]1CCCC[C@@H]1F	0.0

C15H16N2O2 (±0.3 kcal/mol):

isomer	enthalpy above the lowest of these (kcal/mol)
CO[C@@H]1CCC[C@H]1C(=O)c1ccc2ccnnc2c1	0.0
CO[C@@H]1CCC[C@@H]1C(=O)c1ccc2ccnnc2c1	1.1

C5H12N2 (±0.3 kcal/mol):

isomer	enthalpy above the lowest of these (kcal/mol)
N[C@@H]1CC[C@H](N)C1	1.0
N[C@@H]1CCC[C@H]1N	0.0
CC[C@@H]1N[C@H]1CN	24.3
CC(C)[N@@]1C[C@@H]1N	24.3

C17H31N (±0.3 kcal/mol):

isomer	enthalpy above the lowest of these (kcal/mol)
C[C@@H](CN(C)C)[C@@H]1CCC[C@@H]2C[C@H]3CCC[C@@H]3[C@H]21	8.5
C[C@@H](CN(C)C)[C@@H]1CCC[C@@H]2C[C@H]3CCC[C@H]3[C@@H]21	0.0
C[C@@H](CN(C)C)[C@H]1CCC[C@@H]2C[C@@H]3CCC[C@H]3[C@@H]21	9.6
C[C@@H](CN(C)C)[C@@H]1CCC[C@@H]2C[C@@H]3CCC[C@H]3[C@H]21	15.8

C17H22N2OS2 (±0.3 kcal/mol):

isomer	enthalpy above the lowest of these (kcal/mol)
CC(=O)N[C@@]12CCCCS[C@H]1C[C@@H](/C=N/c1ccccc1)S2	0.0
CC(=O)N[C@@]12CCCCS[C@H]1C[C@@H](/C=N\c1ccccc1)S2	3.7
CC(=O)N[C@@]12CCCCS[C@@H]1C[C@H](/C=N\c1ccccc1)S2	2.8
CC(=O)N[C@@]12CCCCS[C@@H]1C[C@@H](/C=N/c1ccccc1)S2	1.0

C6H13N3O (±0.2 kcal/mol):

isomer	enthalpy above the lowest of these (kcal/mol)
NC[C@@H]1CCN(/C=N\O)C1	1.0
NC[C@@H]1CCN(/C=N/O)C1	0.0

C9H17FO4S (±0.2 kcal/mol):

isomer	enthalpy above the lowest of these (kcal/mol)
CCO[C@@H]1CCC[C@H](S(C)(=O)=O)O[C@@H]1F	3.8
CCO[C@@H]1CCC[C@H](S(C)(=O)=O)O[C@H]1F	0.0
CCO[C@@H]1CCC[C@@H](S(C)(=O)=O)O[C@@H]1F	1.1
CCO[C@@H]1CCC[C@@H](S(C)(=O)=O)O[C@H]1F	2.4

C13H16N6O2S (±0.3 kcal/mol):

isomer	enthalpy above the lowest of these (kcal/mol)
NN[C@@H]1C[C@H](NC(=O)c2cnc3ccncc3n2)SC[C@@H]1O	0.7
NN[C@@H]1C[C@@H](NC(=O)c2cnc3ccncc3n2)SC[C@H]1O	0.0
NN[C@@H]1C[C@@H](NC(=O)c2cnc3ccncc3n2)SC[C@@H]1O	2.2
NN[C@@H]1C[C@H](NC(=O)c2cnc3ccncc3n2)SC[C@H]1O	0.4